# Bond strengths of CSc1cnc[nH]1 (computed, isolated molecules, 298.15 K, ±0.019 eV)

bond,radicals formed,bond dissociation enthalpy (eV)
C-H,CSc1[c]nc[nH]1 + [H] (hydrogen atom),5.108
C-H,CSc1cn[c][nH]1 + [H] (hydrogen atom),5.061
C-H,[CH2]Sc1cnc[nH]1 + [H] (hydrogen atom),4.050
C-S,C[S] + [c]1cnc[nH]1,4.006
N-H,CSC1=CN=C[N]1 + [H] (hydrogen atom),3.763
C-S,[CH3] (methyl radical) + [S]c1cnc[nH]1,2.516